Geometry (computed, gas phase, Å, at the energy minimum)

42
C15H20ClN3O2S
C 2.21 0.52 -0.39
H -0.32 0.27 2.88
O -0.73 -1.22 -1.96
H 1.90 -1.08 1.04
C 1.95 0.57 -3.46
H 4.30 -2.97 -1.68
H 4.05 -0.58 -2.46
C 1.28 -0.03 -1.47
H -0.14 0.93 -2.86
H -1.22 -2.00 -1.70
H 1.66 1.30 0.14
H 1.36 -1.49 -3.08
C 3.51 -2.25 -1.44
O -6.19 1.44 2.24
Cl -3.45 2.64 5.35
C 2.71 -0.48 0.64
C -5.39 1.76 3.08
C -2.22 0.14 1.88
H 3.06 1.01 -0.87
C -3.01 1.67 3.99
H 2.58 -2.80 -1.30
C -1.36 0.55 2.91
H 2.87 1.13 -3.37
H -1.33 -1.65 1.13
C 2.03 -0.74 -2.66
H 0.49 -1.72 -0.38
C -3.54 0.54 1.96
S 4.08 -1.55 0.14
H 0.98 2.10 -2.12
C -3.97 1.33 3.03
H 3.13 0.07 1.49
C 0.12 -0.82 -0.88
N 3.35 -1.31 -2.52
H -2.51 -0.91 0.05
H 1.68 0.49 -4.51
C -1.69 -0.70 0.75
H -5.68 2.39 3.94
C 0.87 1.08 -2.48
H -0.86 0.84 -0.29
H -4.26 0.27 1.20
N -0.56 -0.03 0.12
N -1.74 1.30 3.94
SMILES: O=Cc1cc(CN[C@@H](O)[C@@]23CCSCN[C@@H]2CC3)cnc1Cl

42
C15H20ClN3O2S
N 2.53 1.36 0.21
H 3.55 0.42 -1.35
C 0.60 0.48 1.66
H 3.25 2.08 0.27
C -2.64 0.82 -0.22
O -0.15 2.25 0.09
C 0.42 1.36 2.93
O -1.06 -0.13 -5.09
N -1.71 0.72 0.91
H 0.75 2.26 -0.26
N -2.50 -2.76 -1.38
H -1.11 -2.14 -5.17
Cl -1.82 -4.07 -3.51
C -2.00 -0.23 -2.43
C 3.14 0.17 -0.37
H 2.33 2.55 3.22
C 1.66 -1.77 1.01
H -1.78 0.73 -2.86
H -0.53 1.86 3.07
C 0.55 -1.04 1.78
C 1.61 2.24 2.47
C -0.34 0.90 0.52
H -3.65 0.82 0.18
S 1.99 -1.19 -0.68
H 3.95 -0.23 0.25
C -1.79 -1.37 -3.21
H -3.03 -1.80 0.35
H -1.96 1.40 1.61
H -2.50 1.74 -0.79
C -2.06 -2.60 -2.62
C -2.69 -1.65 -0.66
H 1.25 3.10 1.90
H 2.61 -1.73 1.54
H 1.41 -2.82 0.90
H 0.65 0.80 3.84
C -2.46 -0.36 -1.13
H 2.71 0.43 2.10
C 2.02 1.08 1.55
H -0.15 0.24 -0.32
H -0.42 -1.40 1.45
C -1.28 -1.21 -4.60
H 0.65 -1.34 2.83
SMILES: O=Cc1cc(CN[C@@H](O)[C@@]23CCSCN[C@H]2CC3)cnc1Cl

42
C15H20ClN3O2S
N 3.23 -2.78 0.14
O 2.00 0.65 -0.23
N -4.00 3.31 -1.28
H 0.54 -1.09 3.00
H 1.16 -0.05 -1.95
C -3.58 3.35 2.47
C 0.22 -2.45 -1.47
C 0.96 -0.07 -0.87
H 1.29 0.01 1.85
H 0.05 -1.94 -2.42
C 3.70 -1.82 1.11
C -0.52 1.83 -1.19
H -1.37 2.33 1.38
H -4.55 3.77 2.73
C 1.44 -3.38 -1.52
H 2.82 -1.69 -1.57
C 2.28 -2.30 -0.83
H 2.86 -3.59 0.62
H -0.50 1.78 -2.28
H 2.46 1.18 -0.88
H -1.06 -0.10 -0.79
C -2.09 2.61 0.62
H 1.31 -4.24 -0.86
O -2.76 3.06 3.32
S 2.74 -1.73 2.65
C 0.46 -1.79 0.97
C -4.22 3.48 0.01
N -0.31 0.54 -0.55
H 1.78 -3.73 -2.49
C -1.82 2.42 -0.73
H 0.50 -2.86 1.17
H -2.66 2.66 -2.70
Cl -5.76 4.15 0.41
H 0.30 2.48 -0.88
H 4.70 -2.09 1.46
C -2.82 2.79 -1.63
H -0.72 -2.88 -1.13
C 1.16 -1.04 2.10
H 3.75 -0.84 0.65
C -3.31 3.15 1.02
C 0.96 -1.54 -0.45
H -0.60 -1.51 1.00
SMILES: O=Cc1cc(CN[C@@H](O)[C@]23CCSCN[C@H]2CC3)cnc1Cl

33
C11H17N3O2
H 1.34 -1.92 -1.41
H 3.58 1.29 2.08
N -3.49 0.31 -2.08
H 1.15 1.48 2.74
C -3.49 -0.43 -0.98
C 0.54 -1.15 0.43
N -4.65 -1.10 -0.89
H 0.71 1.58 -0.28
C 3.24 0.65 0.06
C 1.51 1.63 1.72
H 0.94 -0.23 -1.49
H -0.40 2.16 0.93
H 3.37 -0.73 -1.57
C 1.38 -0.99 -0.84
H 4.32 0.72 0.02
H 2.68 -0.19 1.96
H 1.78 2.68 1.65
C 2.78 0.80 1.52
C -4.70 0.03 -2.62
H -0.76 -0.10 1.78
C -0.31 0.06 0.80
O -2.63 -1.34 1.00
C -2.46 -0.59 0.06
H 3.28 -1.49 0.00
H -4.93 -1.74 -0.16
H 1.17 -1.41 1.28
C 2.86 -0.68 -0.61
H -5.05 0.46 -3.54
H 2.87 1.48 -0.54
H -0.15 -1.99 0.32
O -1.40 0.16 -0.16
C 0.37 1.41 0.74
N -5.45 -0.82 -1.93
SMILES: O=C(OC1CCCCCCC1)c1ncn[nH]1

18
C6H10O2
C -0.12 0.90 0.63
H 0.32 -1.05 3.49
H 0.41 0.73 3.36
O -1.04 -1.18 1.37
H -0.80 1.65 -1.25
C -0.27 -0.26 1.59
H 0.95 1.06 0.46
C -0.85 0.71 -0.69
H -0.47 1.79 1.16
H 1.63 -0.26 2.57
O 0.84 -1.15 -3.50
H 0.71 -2.01 -3.09
C -0.30 -0.40 -1.52
H -0.40 -1.41 -1.13
H -1.91 0.52 -0.47
C 0.31 -0.20 -2.69
H 0.43 0.79 -3.12
C 0.57 -0.22 2.84
SMILES: CC(=O)CC/C=C/O

18
C6H10O2
H 2.13 -0.24 -0.09
H -1.70 0.44 0.25
H 2.35 2.35 0.95
H 0.18 1.98 1.86
H -2.26 -1.23 -1.96
H -1.63 0.35 -2.38
O 0.77 -0.96 -1.14
C -0.41 -0.70 -1.00
C 1.89 1.37 0.88
C -1.03 -0.42 0.35
H -0.51 -0.29 2.42
H -0.85 -1.10 -3.05
C -0.00 -0.20 1.46
O 2.68 0.48 0.25
C 0.68 1.14 1.41
C -1.34 -0.68 -2.18
H -1.67 -1.28 0.57
H 0.73 -1.00 1.42
SMILES: CC(=O)CC/C=C\O